Computed effects of one substituent (isolated molecules, 298.15 K, ±0.5 kcal/mol):

Bond dissociation enthalpy:

| substituent | molecule | product | bond dissociation enthalpy (kcal/mol) |
| --- | --- | --- | --- |
| ethyl | CCC[SiH2]c1ccc(C(F)(F)F)cc1 | [CH2]CC + FC(F)(F)c1ccc([SiH2])cc1 | 85.7 |
| chloromethyl | FC(F)(F)c1ccc([SiH2]CCCl)cc1 | FC(F)(F)c1ccc([SiH2])cc1 + [CH2]CCl | 85.9 |
| allyl | C=CCC[SiH2]c1ccc(C(F)(F)F)cc1 | [CH2]CC=C + FC(F)(F)c1ccc([SiH2])cc1 | 86.3 |
| aminomethyl | NCC[SiH2]c1ccc(C(F)(F)F)cc1 | [CH2]CN + FC(F)(F)c1ccc([SiH2])cc1 | 87.6 |
| H | C[SiH2]c1ccc(C(F)(F)F)cc1 | [CH3] + FC(F)(F)c1ccc([SiH2])cc1 | 88.6 |

| substituent | molecule | product | bond dissociation enthalpy (kcal/mol) |
| --- | --- | --- | --- |
| H | CCC1CCNC1 | CCC1C[CH]NC1 + [H] | 90.3 |
| isopropyl | CCC1CCN(C(C)C)C1 | CCC1C[CH]N(C(C)C)C1 + [H] | 90.7 |
| ethynyl | C#CN1CCC(CC)C1 | C#CN1[CH]CC(CC)C1 + [H] | 91.4 |
| amino | CCC1CCN(N)C1 | CCC1C[CH]N(N)C1 + [H] | 91.6 |
| carboxy | CCC1CCN(C(=O)O)C1 | CCC1C[CH]N(C(=O)O)C1 + [H] | 92.5 |

Proton affinity:

| substituent | molecule | product | proton affinity (kcal/mol) |
| --- | --- | --- | --- |
| hydroxy | NCN1CCN(O)CC1 | NC[NH+]1CCN(O)CC1 | 231.0 |
| methoxy | CON1CCN(CN)CC1 | CON1CC[NH+](CN)CC1 | 233.0 |
| hydroxymethyl | NCN1CCN(CO)CC1 | NC[NH+]1CCN(CO)CC1 | 234.7 |
| benzyl | NCN1CCN(Cc2ccccc2)CC1 | NC[NH+]1CCN(Cc2ccccc2)CC1 | 235.7 |
| aminomethyl | NCN1CCN(CN)CC1 | NCN1CC[NH+](CN)CC1 | 235.9 |